Calculated positions (Å), a relaxed molecule. Atoms in the order of the SMILES, hydrogens last

# FC(F)c1ccc(Oc2ccccc2)cc1

atom x y z
F1 3.271 -3.776 1.125
C2 3.138 -3.182 -0.095
F3 3.107 -4.197 -1.003
C4 1.887 -2.374 -0.157
C5 1.952 -1.006 -0.375
C6 0.794 -0.236 -0.423
C7 -0.435 -0.858 -0.242
O8 -1.630 -0.192 -0.311
C9 -1.637 1.166 -0.057
C10 -1.188 1.663 1.161
C11 -1.272 3.028 1.405
C12 -1.808 3.883 0.446
C13 -2.261 3.368 -0.762
C14 -2.174 2.003 -1.022
C15 -0.513 -2.234 -0.028
C16 0.646 -2.987 0.013
H17 4.035 -2.593 -0.280
H18 2.912 -0.528 -0.516
H19 0.848 0.829 -0.597
H20 -0.782 0.986 1.899
H21 -0.925 3.422 2.349
H22 -1.874 4.944 0.642
H23 -2.680 4.026 -1.510
H24 -2.520 1.581 -1.953
H25 -1.485 -2.685 0.107
H26 0.594 -4.054 0.182

Aromatic bonds: C4:C5, C4:C16, C5:C6, C6:C7, C7:C15, C9:C10, C9:C14, C10:C11, C11:C12, C12:C13, C13:C14, C15:C16

Angles: F1–C2–F3 106°, F1–C2–C4 111°, F3–C2–C4 111°, C2–C4–C5 120°, C2–C4–C16 120°, C5–C4–C16 120°, C4–C5–C6 121°, C5–C6–C7 119°, C6–C7–O8 123°, C6–C7–C15 121°, O8–C7–C15 116°, C7–O8–C9 118°, O8–C9–C10 121°, O8–C9–C14 118°, C10–C9–C14 121°, C9–C10–C11 119°, C10–C11–C12 120°, C11–C12–C13 120°, C12–C13–C14 120°, C9–C14–C13 119°, C7–C15–C16 120°, C4–C16–C15 120°